Bonds broken and formed (calculated, isolated molecules, 298.15 K, bond dissociation enthalpies in kJ/mol, ±1.8 kJ/mol)

OC=CCF + hydrogen bromide, Br → OC=CCBr + hydrogen fluoride, F; broken C-F in OC=CCF 405, Br-H in hydrogen bromide, Br 365; formed C-Br in OC=CCBr 232, F-H in hydrogen fluoride, F 570; ΔH 770 - 802 = -32 kJ/mol